Computed positions (Å), relaxed molecules. Atoms in the order of the SMILES, hydrogens last

**CN(C)[C@H]1N[C@H]1P(C)C**

24
CN(C)[C@H]1N[C@H]1P(C)C
C -1.630 1.099 1.894
N -1.288 0.258 0.760
C -2.451 -0.454 0.258
C -0.704 1.038 -0.280
N 0.683 1.435 -0.068
C 0.349 0.459 -1.136
P 0.941 -1.276 -1.034
C 1.507 -1.396 0.703
C 2.573 -0.993 -1.835
H -0.734 1.609 2.240
H -2.015 0.479 2.703
H -2.394 1.850 1.642
H -2.157 -1.087 -0.577
H -2.855 -1.085 1.047
H -3.247 0.228 -0.079
H -1.361 1.787 -0.733
H 0.842 2.349 -0.475
H 0.370 0.832 -2.157
H 0.648 -1.499 1.361
H 2.070 -0.511 0.994
H 2.136 -2.283 0.787
H 3.121 -0.184 -1.348
H 3.164 -1.906 -1.777
H 2.435 -0.750 -2.888

**C=CC/C=C\C(=O)CCC(=O)O**

24
C=CC/C=C\C(=O)CCC(=O)O
C -1.825 0.847 -3.589
C -2.175 -0.252 -2.922
C -2.042 -0.458 -1.440
C -1.772 0.806 -0.692
C -0.772 1.065 0.163
C 0.319 0.139 0.546
O 0.315 -1.055 0.312
C 1.488 0.785 1.261
C 2.519 -0.235 1.692
C 1.983 -1.127 2.777
O 1.040 -0.878 3.482
O 2.716 -2.250 2.911
H -1.408 1.709 -3.088
H -1.939 0.906 -4.662
H -2.574 -1.095 -3.475
H -2.984 -0.874 -1.065
H -1.278 -1.201 -1.229
H -2.478 1.610 -0.879
H -0.722 2.052 0.608
H 1.101 1.331 2.122
H 1.928 1.526 0.589
H 3.409 0.257 2.090
H 2.835 -0.859 0.859
H 2.315 -2.749 3.632